Computed enthalpies of isomers of C12H14N2 (gas phase, 298.15 K, machine-learned potential, ±1 kJ/mol)

isomer: enthalpy above the lowest of these (kJ/mol)
N#C[C@@H]1CCC[C@H](c2ccccc2)N1: 14.7
N#C[C@@H]1CCC[C@@H](c2ccccc2)N1: 0.0